## Bond strengths of Clc1ccsc1Cc1cccc2ccnnc12, computed (gas phase, 298.15 K, machine-learned potential, ±3 kJ/mol)

{"bond": "C-H", "radicals_formed": "Clc1c[c]sc1Cc1cccc2ccnnc12 + hydrogen atom ([H])", "bond_dissociation_enthalpy_kj_per_mol": 491}
{"bond": "C-H", "radicals_formed": "Clc1[c]csc1Cc1cccc2ccnnc12 + hydrogen atom ([H])", "bond_dissociation_enthalpy_kj_per_mol": 488}
{"bond": "C-H", "radicals_formed": "Clc1ccsc1Cc1[c]ccc2ccnnc12 + hydrogen atom ([H])", "bond_dissociation_enthalpy_kj_per_mol": 475}
{"bond": "C-H", "radicals_formed": "Clc1ccsc1Cc1cc[c]c2ccnnc12 + hydrogen atom ([H])", "bond_dissociation_enthalpy_kj_per_mol": 475}
{"bond": "C-H", "radicals_formed": "Clc1ccsc1Cc1c[c]cc2ccnnc12 + hydrogen atom ([H])", "bond_dissociation_enthalpy_kj_per_mol": 472}
{"bond": "C-H", "radicals_formed": "Clc1ccsc1Cc1cccc2[c]cnnc12 + hydrogen atom ([H])", "bond_dissociation_enthalpy_kj_per_mol": 466}
{"bond": "C-H", "radicals_formed": "Clc1ccsc1Cc1cccc2c[c]nnc12 + hydrogen atom ([H])", "bond_dissociation_enthalpy_kj_per_mol": 463}
{"bond": "C-Cl", "radicals_formed": "chlorine atom ([Cl]) + [c]1ccsc1Cc1cccc2ccnnc12", "bond_dissociation_enthalpy_kj_per_mol": 416}
{"bond": "C-C", "radicals_formed": "Clc1[c]scc1 + [CH2]c1cccc2ccnnc12", "bond_dissociation_enthalpy_kj_per_mol": 410}
{"bond": "C-C", "radicals_formed": "[CH2]c1sccc1Cl + [c]1cccc2ccnnc12", "bond_dissociation_enthalpy_kj_per_mol": 386}
{"bond": "C-H", "radicals_formed": "Clc1ccsc1[CH]c1cccc2ccnnc12 + hydrogen atom ([H])", "bond_dissociation_enthalpy_kj_per_mol": 334}